Calculated proton affinities (gas phase, 298.15 K, ±1.8 kJ/mol):

CC(O)C(=O)CC=O

| ion formed | atom | proton affinity (kJ/mol) |
| --- | --- | --- |
| CC(O)C(=[OH+])CC=O | O | 840 |
| CC(O)C(=O)CC=[OH+] | O | 823 |

NNC(=S)NCF

| ion formed | atom | proton affinity (kJ/mol) |
| --- | --- | --- |
| NNC(=[SH+])NCF | S | 903 |
| [NH3+]NC(=S)NCF | N | 866 |

CSC(C#N)CCl

| ion formed | atom | proton affinity (kJ/mol) |
| --- | --- | --- |
| CSC(C#[NH+])CCl | N | 788 |
| C[SH+]C(C#N)CCl | S | 780 |